## Computed geometry (isolated molecules, Å, at the energy minimum)

37
C12H18N4O2S
C -2.4665 0.4988 -0.1984
C -0.8358 -4.6073 -1.1282
H -3.7826 -0.4474 1.2086
H 1.7487 -4.7023 -3.0508
C 0.3910 -2.7538 -0.6898
N 2.1709 1.5035 0.8230
O 2.1848 -0.4809 -0.9469
C -0.4882 2.6469 1.0763
H -0.3163 -1.4495 0.6850
H -0.2550 1.4751 -0.7160
C 1.0656 -4.3333 -2.2971
C 1.0092 0.6417 0.8212
H 1.8634 2.6868 2.4894
C -3.4421 -0.5864 0.1845
H 2.5817 1.5439 -0.1017
O -1.3532 0.4173 0.6814
C -0.3000 1.3157 0.3699
N 0.4802 -1.6054 0.0821
N -0.0145 -5.0860 -2.0575
C 1.3324 -3.1443 -1.6421
C 0.7324 3.5390 0.8880
N -0.6978 -3.4827 -0.4302
H -2.9718 -1.5655 0.1018
H -2.9302 1.4871 -0.1255
H 2.2045 -2.5498 -1.8492
H 0.8738 3.7646 -0.1734
H 0.6046 4.4855 1.4123
H -0.6427 2.4439 2.1395
C 1.3117 -0.5332 -0.1044
H -2.1213 0.3631 -1.2291
H 0.8329 0.2649 1.8350
S 3.4673 3.8181 1.2306
H -1.3890 3.1386 0.7066
H -4.3074 -0.5607 -0.4759
C 1.9700 2.8167 1.4074
H -1.7181 -5.1945 -0.9105
H 3.2075 4.2320 -0.0159

Structure: CCO[C@H]1CC[C@H](S)N[C@@H]1C(=O)Nc1ccncn1